Computed isomers (isolated molecules, 298.15 K, machine-learned potential, ±0.012 eV)

**C8H11NO3S**

isomer: ΔH relative to the lowest isomer listed (eV)
C=C[C@@H](S/C=C/NC(C)=O)C(=O)O: 0.152
C=C[C@@H](S/C=C\NC(C)=O)C(=O)O: 0.000

**C8H7F3N4O3**

CC#Cc1nn(/C(=N\O)NO)cc1OC(F)(F)F: 0.086
CC#Cc1nn(/C(=N/O)NO)cc1OC(F)(F)F: 0.000

**C6H9NO**

CC(=O)C[C@@H](C)C#N: 0.000
C[C@@H]1C[C@@H](C#N)CO1: 0.399
CC#CC[C@@H](C)N=O: 3.628
C=CC[C@@](C)(O)C#N: 0.723
CCC(=O)CCC#N: 0.037